# Bonds broken and formed, calculated (isolated molecules, 298.15 K, bond dissociation enthalpies in kcal/mol, ±0.5 kcal/mol)

CC(=O)CC=CC(F)F + hydrogen fluoride, F -> CC(=O)F + CC=CC(F)F; broken C-C in CC(=O)CC=CC(F)F 69.0, F-H in hydrogen fluoride, F 136.3; formed C-F in CC(=O)F 121.7, C-H in CC=CC(F)F 88.2; ΔH 205.3 - 209.9 = -4.6 kcal/mol

CCc1cocc1CO + hydrogen, [H][H] -> methane, C + Cc1cocc1CO; broken C-C in CCc1cocc1CO 78.3, H-H in hydrogen, [H][H] 104.1; formed C-H in methane, C 104.7, C-H in Cc1cocc1CO 90.8; ΔH 182.4 - 195.5 = -13.1 kcal/mol